Calculated bond dissociation enthalpies of CN(C)CN(C)C=C[SiH3] (isolated molecules, 298.15 K, from a machine-learned potential, ±0.02 eV)

bond	radicals formed	bond dissociation enthalpy (eV)
C-H	CN(C)CN(C)[C]=C[SiH3] + hydrogen atom, [H]	4.664
C-H	CN(C)CN(C)C=[C][SiH3] + hydrogen atom, [H]	4.599
C-Si	[CH]=CN(C)CN(C)C + [SiH3]	4.438
C-N	C[N]CN(C)C + [CH]=C[SiH3]	4.227
C-H	CN(C)[CH]N(C)C=C[SiH3] + hydrogen atom, [H]	4.041
C-H	[CH2]N(C)CN(C)C=C[SiH3] + hydrogen atom, [H]	4.016
C-H	[CH2]N(C=C[SiH3])CN(C)C + hydrogen atom, [H]	3.994
Si-H	CN(C)CN(C)C=C[SiH2] + hydrogen atom, [H]	3.889
C-N	methyl radical, [CH3] + C[N]CN(C)C=C[SiH3]	3.476
C-N	C[N]C + [CH2]N(C)C=C[SiH3]	3.194
C-N	CN(C)C[N]C=C[SiH3] + methyl radical, [CH3]	3.123
C-N	[CH2]N(C)C + C[N]C=C[SiH3]	2.884